Enthalpies of homolysis, calculated (isolated molecules, 298.15 K, some bonds left out, machine-learned potential, ±0.5 kcal/mol)

FC1CCN(F)C1:

bond  radicals formed                       enthalpy of homolysis (kcal/mol)
F-N   FC1CC[N]C1 + fluorine atom ([F])      68.7
C-H   FC1[CH]CN(F)C1 + hydrogen atom ([H])  100.1
C-H   F[C]1CCN(F)C1 + hydrogen atom ([H])   100.3
C-F   fluorine atom ([F]) + FN1C[CH]CC1     112.5

C=C(C)C(F)C[Si](C)(C)C:

bond  radicals formed                                   enthalpy of homolysis (kcal/mol)
C-C   C=C(C)[CH]F + [CH2][Si](C)(C)C                    76.4
C-H   C=C(C)[C](F)C[Si](C)(C)C + hydrogen atom ([H])    83.6
C-H   [CH2]C(=C)C(F)C[Si](C)(C)C + hydrogen atom ([H])  89.5
C-Si  [CH2]C(F)C(=C)C + C[Si](C)C                       92.6
C-Si  C=C(C)C(F)C[Si](C)C + methyl radical ([CH3])      93.0
C-H   C=C(C)C(F)[CH][Si](C)(C)C + hydrogen atom ([H])   98.0
C-C   C=[C]C + C[Si](C)(C)C[CH]F                        98.4
C-F   C=C(C)[CH]C[Si](C)(C)C + fluorine atom ([F])      99.9
C-H   [CH2][Si](C)(C)CC(F)C(=C)C + hydrogen atom ([H])  101.2
C-C   C=[C]C(F)C[Si](C)(C)C + methyl radical ([CH3])    101.8
C-H   [CH]=C(C)C(F)C[Si](C)(C)C + hydrogen atom ([H])   112.2

CCC1CC(SC)C(=O)O1:

bond  radicals formed                                enthalpy of homolysis (kcal/mol)
C-S   CCC1C[CH]C(=O)O1 + C[S]                        68.1
C-S   CCC1CC([S])C(=O)O1 + methyl radical ([CH3])    76.3
C-H   CCC1C[C](SC)C(=O)O1 + hydrogen atom ([H])      85.2
C-C   ethyl radical ([CH2]C) + CSC1C[CH]OC1=O        90.1
C-C   methyl radical ([CH3]) + [CH2]C1CC(SC)C(=O)O1  91.2
C-H   [CH2]SC1CC(CC)OC1=O + hydrogen atom ([H])      95.4
C-H   CC[C]1CC(SC)C(=O)O1 + hydrogen atom ([H])      96.9
C-H   CCC1[CH]C(SC)C(=O)O1 + hydrogen atom ([H])     99.1
C-H   C[CH]C1CC(SC)C(=O)O1 + hydrogen atom ([H])     100.0
C-H   [CH2]CC1CC(SC)C(=O)O1 + hydrogen atom ([H])    101.9

COCC1CCC(C2CCC2)CC1:

bond  radicals formed                                 enthalpy of homolysis (kcal/mol)
C-O   methyl radical ([CH3]) + [O]CC1CCC(C2CCC2)CC1   83.4
C-C   [CH2]OC + [CH]1CCC(C2CCC2)CC1                   86.3
C-O   methoxy radical (C[O]) + [CH2]C1CCC(C2CCC2)CC1  86.4
C-C   COCC1CC[CH]CC1 + [CH]1CCC1                      90.5
C-H   CO[CH]C1CCC(C2CCC2)CC1 + hydrogen atom ([H])    95.4
C-H   [CH2]OCC1CCC(C2CCC2)CC1 + hydrogen atom ([H])   96.0
C-H   COCC1CC[C](C2CCC2)CC1 + hydrogen atom ([H])     97.5
C-H   COC[C]1CCC(C2CCC2)CC1 + hydrogen atom ([H])     98.1
C-H   COCC1CCC([C]2CCC2)CC1 + hydrogen atom ([H])     98.8
C-H   COCC1[CH]CC(C2CCC2)CC1 + hydrogen atom ([H])    99.2
C-H   COCC1C[CH]C(C2CCC2)CC1 + hydrogen atom ([H])    99.3
C-H   COCC1CCC(C2C[CH]C2)CC1 + hydrogen atom ([H])    100.0
C-H   COCC1CCC(C2[CH]CC2)CC1 + hydrogen atom ([H])    100.4

CC(CS)c1cnnc(C(=O)Nc2cncs2)c1N:

bond  radicals formed                                              enthalpy of homolysis (kcal/mol)
C-C   C[CH]c1cnnc(C(=O)Nc2cncs2)c1N + [CH2]S                       68.7
C-S   [CH2]C(C)c1cnnc(C(=O)Nc2cncs2)c1N + sulfanyl radical ([SH])  73.6
C-C   methyl radical ([CH3]) + Nc1c([CH]CS)cnnc1C(=O)Nc1cncs1      76.2
C-N   CC(CS)c1cnnc([C]=O)c1N + [NH]c1cncs1                         85.8
C-H   C[C](CS)c1cnnc(C(=O)Nc2cncs2)c1N + hydrogen atom ([H])       86.4
S-H   CC(C[S])c1cnnc(C(=O)Nc2cncs2)c1N + hydrogen atom ([H])       86.5
C-H   CC([CH]S)c1cnnc(C(=O)Nc2cncs2)c1N + hydrogen atom ([H])      92.5
N-H   CC(CS)c1cnnc(C(=O)[N]c2cncs2)c1N + hydrogen atom ([H])       95.7
N-H   CC(CS)c1cnnc(C(=O)Nc2cncs2)c1[NH] + hydrogen atom ([H])      99.7
C-C   C[CH]CS + Nc1[c]cnnc1C(=O)Nc1cncs1                           100.0
C-H   [CH2]C(CS)c1cnnc(C(=O)Nc2cncs2)c1N + hydrogen atom ([H])     101.8
C-H   CC(CS)c1[c]nnc(C(=O)Nc2cncs2)c1N + hydrogen atom ([H])       107.3
C-C   CC(CS)c1cnn[c]c1N + O=[C]Nc1cncs1                            107.6
C-H   CC(CS)c1cnnc(C(=O)Nc2cn[c]s2)c1N + hydrogen atom ([H])       109.7
C-N   CC(CS)c1[c]c(C(=O)Nc2cncs2)nnc1 + amino radical ([NH2])      111.2
C-H   CC(CS)c1cnnc(C(=O)Nc2[c]ncs2)c1N + hydrogen atom ([H])       113.7
C-N   CC(CS)c1cnnc(C([NH])=O)c1N + [c]1cncs1                       118.8

CC(=O)OC1CC(Cc2ccccc2)CCC1=O:

bond  radicals formed                                           enthalpy of homolysis (kcal/mol)
C-C   CC(=O)OC1C[CH]CCC1=O + benzyl radical ([CH2]c1ccccc1)     77.7
C-O   CC([O])=O + O=C1[CH]CC(Cc2ccccc2)CC1                      80.9
C-H   CC(=O)OC1CC([CH]c2ccccc2)CCC1=O + hydrogen atom ([H])     89.7
C-H   CC(=O)O[C]1CC(Cc2ccccc2)CCC1=O + hydrogen atom ([H])      90.0
C-H   CC(=O)OC1CC(Cc2ccccc2)C[CH]C1=O + hydrogen atom ([H])     93.5
C-C   methyl radical ([CH3]) + O=[C]OC1CC(Cc2ccccc2)CCC1=O      95.5
C-H   CC(=O)OC1C[C](Cc2ccccc2)CCC1=O + hydrogen atom ([H])      97.9
C-H   [CH2]C(=O)OC1CC(Cc2ccccc2)CCC1=O + hydrogen atom ([H])    98.8
C-O   acetyl radical (C[C]=O) + [O]C1CC(Cc2ccccc2)CCC1=O        98.9
C-H   CC(=O)OC1CC(Cc2ccccc2)[CH]CC1=O + hydrogen atom ([H])     99.2
C-H   CC(=O)OC1[CH]C(Cc2ccccc2)CCC1=O + hydrogen atom ([H])     100.1
C-C   [CH2]C1CCC(=O)C(OC(C)=O)C1 + phenyl radical ([c]1ccccc1)  103.7
C-H   CC(=O)OC1CC(Cc2[c]cccc2)CCC1=O + hydrogen atom ([H])      112.4
C-H   CC(=O)OC1CC(Cc2c[c]ccc2)CCC1=O + hydrogen atom ([H])      112.6
C-H   CC(=O)OC1CC(Cc2cc[c]cc2)CCC1=O + hydrogen atom ([H])      113.0

CC(C)c1cc2ccc(C(=O)O)cc2o1:

bond  radicals formed                                       enthalpy of homolysis (kcal/mol)
C-C   methyl radical ([CH3]) + C[CH]c1cc2ccc(C(=O)O)cc2o1   73.6
C-H   C[C](C)c1cc2ccc(C(=O)O)cc2o1 + hydrogen atom ([H])    82.2
C-H   [CH2]C(C)c1cc2ccc(C(=O)O)cc2o1 + hydrogen atom ([H])  102.6
C-C   CC(C)c1cc2cc[c]cc2o1 + O=[C]O                         108.0
O-H   CC(C)c1cc2ccc(C([O])=O)cc2o1 + hydrogen atom ([H])    109.1
C-O   CC(C)c1cc2ccc([C]=O)cc2o1 + hydroxyl radical ([OH])   109.3
C-C   isopropyl radical (C[CH]C) + O=C(O)c1ccc2c[c]oc2c1    111.7
C-H   CC(C)c1cc2[c]cc(C(=O)O)cc2o1 + hydrogen atom ([H])    113.7
C-H   CC(C)c1cc2c[c]c(C(=O)O)cc2o1 + hydrogen atom ([H])    114.5
C-H   CC(C)c1cc2ccc(C(=O)O)[c]c2o1 + hydrogen atom ([H])    116.1
C-H   CC(C)c1[c]c2ccc(C(=O)O)cc2o1 + hydrogen atom ([H])    120.2

CSC1CNCNC1F:

bond  radicals formed                        enthalpy of homolysis (kcal/mol)
C-S   methyl radical ([CH3]) + FC1NCNCC1[S]  72.6
C-H   CS[C]1CNCNC1F + hydrogen atom ([H])    92.5
C-H   CSC1[CH]NCNC1F + hydrogen atom ([H])   94.1
C-H   [CH2]SC1CNCNC1F + hydrogen atom ([H])  94.2
C-H   CSC1CNCN[C]1F + hydrogen atom ([H])    96.0
N-H   CSC1C[N]CNC1F + hydrogen atom ([H])    97.7
N-H   CSC1CNC[N]C1F + hydrogen atom ([H])    98.3
C-F   CSC1[CH]NCNC1 + fluorine atom ([F])    112.8